Conformers of C#C/C=C(/C(C)=O)C1CC1 (calculated, gas phase, atoms numbered as in the SMILES, hydrogens last, machine-learned potential, ±0.004 eV)

{"conformer": "1", "shape": "C3-C4-C5-C6 1°; C3-C4-C8-C9 -36°", "relative_energy_ev": 0.000}
{"conformer": "2", "shape": "C3-C4-C5-C6 166°; C3-C4-C8-C9 115°", "relative_energy_ev": 0.021}